## Reaction enthalpies from bond strengths, computed (isolated molecules, 298.15 K, bond dissociation enthalpies in kJ/mol, ±3 kJ/mol)

CSc1cccc(OCC(F)(F)F)c1 + hydrogen fluoride, F → CSc1cccc(F)c1 + OCC(F)(F)F; broken C-O in CSc1cccc(OCC(F)(F)F)c1 426.0, F-H in hydrogen fluoride, F 570.3; formed C-F in CSc1cccc(F)c1 528.9, O-H in OCC(F)(F)F 449.6; ΔH 996.3 - 978.5 = 17.8 kJ/mol